Geometry (calculated, gas phase, Å, at the energy minimum)

14
C3H4N4O2S
H 0.28 -2.01 2.57
C 1.57 -1.74 0.84
N -0.79 1.86 -1.80
C 0.45 -1.48 1.64
H 2.31 -2.48 1.12
N 1.78 -1.10 -0.30
N 0.88 -0.18 -0.67
N -0.44 -0.58 1.27
O -1.27 2.31 0.56
H 0.08 2.36 -1.70
H -0.78 1.18 -2.55
S -1.35 1.27 -0.40
O -2.55 0.56 -0.68
C -0.16 0.03 0.12

Structure: NS(=O)(=O)c1nccnn1